# Calculated tautomeric equilibria (isolated molecules, 298.15 K, machine-learned potential, ±1.7 kJ/mol)

{"tautomer_a": "CC(=O)OC1=CC([SiH3])C1", "tautomer_b": "C=C(O)OC1=CC([SiH3])C1", "delta_h_a_to_b_kj_per_mol": 111.5, "delta_g_a_to_b_kj_per_mol": 111.3}